Enthalpies of homolysis of CC(=O)c1csc(S(C)(=O)=O)n1, calculated (isolated molecules, 298.15 K, from a machine-learned potential, ±2 kJ/mol)

{"bond": "C-H", "radicals_formed": "CC(=O)c1[c]sc(S(C)(=O)=O)n1 + [H] (hydrogen atom)", "enthalpy_of_homolysis_kj_per_mol": 503}
{"bond": "C-H", "radicals_formed": "[CH2]S(=O)(=O)c1nc(C(C)=O)cs1 + [H] (hydrogen atom)", "enthalpy_of_homolysis_kj_per_mol": 438}
{"bond": "C-C", "radicals_formed": "C[C]=O (acetyl radical) + CS(=O)(=O)c1n[c]cs1", "enthalpy_of_homolysis_kj_per_mol": 423}
{"bond": "C-H", "radicals_formed": "[CH2]C(=O)c1csc(S(C)(=O)=O)n1 + [H] (hydrogen atom)", "enthalpy_of_homolysis_kj_per_mol": 400}
{"bond": "C-C", "radicals_formed": "[CH3] (methyl radical) + CS(=O)(=O)c1nc([C]=O)cs1", "enthalpy_of_homolysis_kj_per_mol": 372}
{"bond": "C-S", "radicals_formed": "CC(=O)c1cs[c]n1 + C[S](=O)=O", "enthalpy_of_homolysis_kj_per_mol": 324}
{"bond": "C-S", "radicals_formed": "CC(=O)c1csc([S](=O)=O)n1 + [CH3] (methyl radical)", "enthalpy_of_homolysis_kj_per_mol": 309}